## Isomers of C5H6N2, calculated (gas phase, 298.15 K, from a machine-learned potential, ±0.3 kcal/mol)

isomer            enthalpy above the lowest of these (kcal/mol)
N#C[C@@H]1C=C1CN  0.0
N#CCC1=C[C@@H]1N  0.5